Geometry (computed, gas phase, Å, at the energy minimum)

29
C15H11N3
N -1.032 1.319 -0.528
H -2.129 2.949 -1.095
C -0.292 -5.682 0.257
C -0.332 4.942 -0.461
H -1.496 -1.087 -0.562
C 0.363 -0.527 0.181
H 1.552 -2.904 0.849
C 0.165 0.909 0.005
C -1.189 2.605 -0.675
H -2.268 -5.695 -0.580
C -1.432 -5.086 -0.267
N 1.162 1.688 0.377
H 1.669 -5.343 1.065
C 0.998 3.024 0.222
C 0.715 5.734 -0.074
H -0.235 -6.757 0.355
H -2.388 -3.239 -0.797
H 2.707 5.731 0.759
C -0.562 -1.444 -0.146
C 1.872 5.113 0.451
C 0.779 -4.885 0.657
C 0.712 -3.506 0.533
C -1.499 -3.704 -0.390
H -1.243 5.358 -0.870
C -0.196 3.548 -0.314
H 1.322 -0.795 0.602
C -0.432 -2.892 0.007
H 0.676 6.810 -0.161
N 2.032 3.817 0.604

Structure: C(=C\c1ncc2cccnc2n1)/c1ccccc1

19
C7H7N5
N 1.943 1.787 0.175
C 0.965 0.838 0.115
C 0.278 -1.471 0.903
C 1.110 -0.412 0.831
C -1.011 -1.708 0.302
N -0.029 1.263 -0.650
N -2.950 -2.608 -0.328
H -1.397 0.050 -0.801
N -1.711 -0.880 -0.507
N -2.867 -1.420 -0.881
C 0.328 2.513 -1.087
H 0.618 -2.299 1.512
H -1.674 -3.729 0.951
H 2.802 1.707 0.688
H 2.155 3.738 -0.698
C 1.551 2.857 -0.587
C -1.832 -2.817 0.403
H -0.313 3.086 -1.732
H 2.035 -0.494 1.389

Structure: C(=C/c1ncc[nH]1)/c1cnn[nH]1

19
C7H7N5
C 1.829 -1.289 -0.317
H -2.040 3.526 1.798
C 0.935 -0.244 0.126
N -2.538 0.978 -0.118
H 0.834 -2.765 -1.649
H 1.333 0.523 0.780
H -4.093 2.380 0.362
H 3.639 -0.712 0.647
N 2.892 -3.041 -1.201
H -0.794 -0.912 -0.878
H -3.028 0.336 -0.714
C -2.028 2.640 1.190
C -0.358 -0.166 -0.225
N 3.132 -1.343 0.051
C 1.699 -2.399 -1.127
N 3.767 -2.396 -0.481
C -3.066 2.091 0.485
C -1.224 0.897 0.238
N -0.889 1.896 1.033

Structure: C(=C\c1ncc[nH]1)/c1cnn[nH]1

30
C14H11N3OS
S 2.235 0.102 -3.354
H 0.394 -1.174 -2.363
H -2.248 -3.760 0.195
C -2.752 -1.114 0.833
C 2.316 1.691 -2.730
C 0.900 -1.736 0.905
C 0.877 -0.209 -2.365
H 1.820 -1.190 1.069
N -1.621 0.935 1.420
C 1.068 2.268 1.081
C -1.516 -1.797 0.758
H 0.080 3.980 0.262
H -3.680 -1.632 0.634
C -2.744 0.215 1.151
H 1.452 0.676 2.371
C -0.119 -3.699 0.338
C 0.757 1.103 1.657
O 1.088 3.035 -1.191
H 2.001 2.748 1.352
H -3.669 0.772 1.211
C 1.302 1.866 -1.827
H 0.019 -4.739 0.074
C -0.343 -1.067 1.031
H -0.647 2.433 -0.208
C -0.458 0.318 1.365
N 1.025 -3.002 0.574
H 3.066 2.398 -3.031
C 0.285 2.945 0.002
C -1.375 -3.158 0.408
N 0.487 0.790 -1.621

Structure: C(=C/c1nccc2ccncc12)/COc1cscn1